**Conformers of C[C@@H](c1cccnc1)[C@@H]1CC[C@H]2[C@@H](CC[C@@H]2N)C1 (computed, isolated molecules, atoms numbered as in the SMILES, hydrogens last, from a machine-learned potential, ±0.004 eV)**

conformer,shape,ΔE (eV)
1,C1-C2-C3-C4 62°; C1-C2-C9-C10 177°; C15-C16-N17-H39 66°; C2 on C9 axial; C16 on C12 equatorial; C14 on C13 equatorial,0.000
2,C1-C2-C3-C4 -134°; C1-C2-C9-C10 -64°; C15-C16-N17-H39 -64°; C2 on C9 axial; C16 on C12 equatorial; C14 on C13 equatorial,0.139
3,C1-C2-C3-C4 -134°; C1-C2-C9-C10 -62°; C15-C16-N17-H39 176°; C2 on C9 axial; C16 on C12 equatorial; C14 on C13 equatorial,0.140
4,C1-C2-C3-C4 62°; C1-C2-C9-C10 178°; C15-C16-N17-H39 60°,0.162
5,C1-C2-C3-C4 31°; C1-C2-C9-C10 71°; C15-C16-N17-H39 -62°; C2 on C9 axial; C16 on C12 equatorial; C14 on C13 equatorial,0.172